Distorted molecules: calculated positions (Å) and forces (eV/Å, ±0.009); atoms in the order of the SMILES, hydrogens last

O=C(O)[C@H](NCCO)Oc1ccccc1

Energy above the relaxed shape: 8.514 eV

O1: at (2.854, -0.783, -2.225); force (-2.166, 2.502, 1.999)
C2: at (2.160, 0.161, -1.755); force (0.976, -0.825, -3.049)
O3: at (2.381, 1.437, -2.166); force (-0.771, 0.014, 0.902)
C4: at (0.880, 0.032, -0.925); force (3.839, 1.470, 5.235)
N5: at (-0.017, -0.947, -1.189); force (-0.452, -1.965, 6.104)
C6: at (0.166, -2.182, -0.190); force (-10.351, 6.003, 0.636)
C7: at (1.226, -3.022, -0.121); force (6.048, 4.137, 5.972)
O8: at (1.672, -3.329, -1.273); force (2.922, -2.822, -7.016)
O9: at (0.333, 1.303, -0.884); force (-2.053, 0.913, 0.277)
C10: at (-0.666, 1.454, 0.163); force (12.685, 3.752, 0.570)
C11: at (-1.849, 1.255, 0.016); force (-16.489, -4.137, -3.236)
C12: at (-2.984, 1.473, 1.034); force (10.723, 1.743, -2.213)
C13: at (-2.606, 2.010, 2.197); force (1.986, -0.441, -1.263)
C14: at (-1.263, 2.295, 2.372); force (5.006, 2.364, 0.123)
C15: at (-0.143, 2.174, 1.256); force (-14.492, -2.980, 1.906)
H16: at (1.628, 2.044, -1.817); force (1.530, -1.696, -0.476)
H17: at (1.376, -0.090, 0.302); force (-1.167, -0.176, -3.142)
H18: at (0.175, -1.219, -2.037); force (0.649, -2.504, -5.895)
H19: at (-0.761, -2.743, -0.468); force (0.637, 0.008, -0.194)
H20: at (-0.305, -1.671, 0.818); force (1.892, -1.344, -1.952)
H21: at (2.147, -2.252, 0.423); force (-1.908, -2.082, -0.577)
H22: at (0.935, -3.701, 0.693); force (0.845, -1.059, -0.822)
H23: at (2.216, -2.673, -1.867); force (-1.586, -1.031, 2.567)
H24: at (-2.355, 0.742, -0.985); force (1.987, 1.378, 2.509)
H25: at (-3.841, 1.140, 0.892); force (-7.547, -2.781, -1.800)
H26: at (-3.352, 2.029, 2.880); force (-1.611, 0.696, 2.741)
H27: at (-0.922, 2.826, 3.377); force (-0.658, -1.291, -2.241)
H28: at (0.707, 2.364, 1.516); force (9.527, 2.152, 2.331)

C[C@H](Cc1ccc(C#N)cc1)N=O

Energy above the relaxed shape: 7.175 eV

C1: at (-2.899, 0.169, -2.010); force (0.026, 0.025, -0.016)
C2: at (-1.881, 0.184, -0.881); force (-0.037, 0.031, -0.008)
C3: at (-0.488, -0.221, -1.365); force (0.033, 0.009, 0.026)
C4: at (0.548, -0.127, -0.279); force (-0.190, -0.009, -0.226)
C5: at (1.203, 1.080, -0.033); force (0.315, 0.236, 0.252)
C6: at (2.127, 1.193, 0.994); force (-1.131, 1.081, -1.777)
C7: at (2.407, 0.085, 1.795); force (-19.177, -2.208, -21.345)
C8: at (3.131, 0.167, 2.601); force (28.997, 3.325, 32.286)
N9: at (4.135, 0.285, 3.717); force (-7.660, -0.895, -8.525)
C10: at (1.760, -1.129, 1.560); force (-1.514, -1.323, -1.192)
C11: at (0.838, -1.227, 0.528); force (0.241, -0.228, 0.386)
N12: at (-2.323, -0.850, 0.096); force (0.007, -0.007, 0.017)
O13: at (-2.662, -0.400, 1.162); force (-0.002, 0.000, -0.010)
H14: at (-2.964, -0.824, -2.450); force (-0.002, -0.018, -0.001)
H15: at (-3.885, 0.453, -1.648); force (0.001, -0.003, 0.007)
H16: at (-2.600, 0.873, -2.786); force (-0.004, -0.008, 0.015)
H17: at (-1.858, 1.148, -0.369); force (-0.002, -0.010, 0.000)
H18: at (-0.218, 0.434, -2.195); force (0.000, 0.004, 0.000)
H19: at (-0.541, -1.239, -1.753); force (0.003, -0.016, 0.001)
H20: at (0.990, 1.939, -0.656); force (0.000, 0.007, 0.005)
H21: at (2.634, 2.129, 1.179); force (0.034, -0.083, 0.075)
H22: at (1.981, -1.982, 2.184); force (0.062, 0.083, 0.034)
H23: at (0.332, -2.167, 0.352); force (0.001, 0.006, -0.004)

COCCOCOCC1CC1

Energy above the relaxed shape: 0.293 eV

C1: at (-3.216, 2.563, 2.682); force (-0.010, 0.034, -0.038)
O2: at (-2.789, 2.076, 1.432); force (0.000, -0.009, 0.023)
C3: at (-2.255, 0.778, 1.543); force (0.016, 0.001, 0.023)
C4: at (-1.810, 0.349, 0.167); force (0.018, 0.012, -0.011)
O5: at (-1.296, -0.966, 0.289); force (0.027, -0.030, -0.055)
C6: at (-0.842, -1.482, -0.930); force (0.045, -0.015, 0.148)
O7: at (0.278, -0.819, -1.430); force (-0.394, 0.016, -1.141)
C8: at (1.456, -1.056, -0.731); force (-1.276, 1.577, 4.568)
C9: at (2.581, -0.277, -1.231); force (0.652, 0.088, -0.931)
C10: at (3.342, -0.906, -2.357); force (0.338, 0.215, -0.260)
C11: at (3.968, -0.802, -0.994); force (-0.092, -0.104, 0.028)
H12: at (-2.382, 2.623, 3.387); force (0.006, -0.001, 0.006)
H13: at (-3.622, 3.558, 2.521); force (0.011, -0.018, 0.006)
H14: at (-3.992, 1.923, 3.111); force (-0.008, -0.010, 0.006)
H15: at (-3.006, 0.079, 1.929); force (-0.004, 0.001, -0.007)
H16: at (-1.401, 0.767, 2.230); force (-0.010, -0.002, -0.015)
H17: at (-1.047, 1.031, -0.212); force (0.003, -0.001, 0.009)
H18: at (-2.658, 0.362, -0.524); force (-0.013, -0.004, -0.006)
H19: at (-0.618, -2.533, -0.735); force (0.002, -0.010, -0.010)
H20: at (-1.611, -1.382, -1.700); force (0.023, 0.011, 0.009)
H21: at (1.667, -2.095, -0.591); force (0.249, -0.929, -0.431)
H22: at (1.241, -0.684, 0.392); force (0.529, -0.760, -1.955)
H23: at (2.463, 0.797, -1.258); force (-0.095, -0.049, 0.041)
H24: at (3.718, -0.262, -3.137); force (0.055, -0.040, -0.017)
H25: at (3.016, -1.880, -2.688); force (-0.029, 0.014, 0.005)
H26: at (4.762, -0.086, -0.850); force (-0.053, 0.007, -0.002)
H27: at (4.066, -1.709, -0.416); force (0.011, 0.006, 0.004)